Calculated enthalpies of homolysis (isolated molecules, 298.15 K, some bonds left out, ±0.4 kcal/mol)

COCC=CC=N:

bond: radicals formed, enthalpy of homolysis (kcal/mol)
- C-H: COC[C]=CC=N + [H] (hydrogen atom), 110.1
- C-H: COCC=[C]C=N + [H] (hydrogen atom), 106.5
- C-C: [CH]=CCOC + [CH]=N, 103.9
- C-C: [CH2]OC + [CH]=CC=N, 98.1
- C-H: [CH2]OCC=CC=N + [H] (hydrogen atom), 96.6
- C-H: COCC=C[C]=N + [H] (hydrogen atom), 96.6
- N-H: COCC=CC=[N] + [H] (hydrogen atom), 90.8
- C-O: [CH3] (methyl radical) + N=CC=CC[O], 84.2
- C-H: CO[CH]C=CC=N + [H] (hydrogen atom), 76.6
- C-O: C[O] (methoxy radical) + [CH2]C=CC=N, 66.7

COCN=CC=CN:

- C-H: COCN=C[C]=CN + [H] (hydrogen atom), 116.3
- C-C: [CH]=NCOC + [CH]=CN, 113.1
- C-H: COCN=CC=[C]N + [H] (hydrogen atom), 109.7
- C-N: [CH]=CC=NCOC + [NH2] (amino radical), 109.3
- C-H: COCN=[C]C=CN + [H] (hydrogen atom), 98.3
- C-H: [CH2]OCN=CC=CN + [H] (hydrogen atom), 96.9
- N-H: COCN=CC=C[NH] + [H] (hydrogen atom), 90.3
- C-O: [CH3] (methyl radical) + NC=CC=NC[O], 82.4
- C-H: CO[CH]N=CC=CN + [H] (hydrogen atom), 77.0
- C-N: [CH2]OC + [N]=CC=CN, 76.7
- C-O: C[O] (methoxy radical) + [CH2]N=CC=CN, 71.1

CP(C)C=CC=N:

- C-H: CP(C)C=[C]C=N + [H] (hydrogen atom), 103.7
- C-H: CP(C)[C]=CC=N + [H] (hydrogen atom), 101.4
- C-C: [CH]=CP(C)C + [CH]=N, 101.1
- C-H: [CH2]P(C)C=CC=N + [H] (hydrogen atom), 97.0
- C-H: CP(C)C=C[C]=N + [H] (hydrogen atom), 95.8
- N-H: CP(C)C=CC=[N] + [H] (hydrogen atom), 90.0
- C-P: C[P]C + [CH]=CC=N, 84.3
- C-P: [CH3] (methyl radical) + C[P]C=CC=N, 67.8

CP(C)C=CC=NCl:

- C-H: CP(C)[C]=CC=NCl + [H] (hydrogen atom), 102.7
- C-H: CP(C)C=[C]C=NCl + [H] (hydrogen atom), 102.3
- C-H: [CH2]P(C)C=CC=NCl + [H] (hydrogen atom), 97.8
- C-P: C[P]C + [CH]=CC=NCl, 86.1
- C-P: [CH3] (methyl radical) + C[P]C=CC=NCl, 68.8
- Cl-N: CP(C)C=CC=[N] + [Cl] (chlorine atom), 56.0